## Electron affinities of radicals (computed, gas phase, 298.15 K, from a machine-learned potential, ±1.9 kJ/mol)

radical: anion, electron affinity (kJ/mol)
C=CC(C)CCC[NH]: C=CC(C)CCC[NH-], 78.1